**Reaction enthalpies from bond strengths, calculated (isolated molecules, 298.15 K, bond dissociation enthalpies in kJ/mol, ±2 kJ/mol)**

CC(=O)N(C)CC1CC1 + [H][H] -> CN(C=O)CC1CC1 + C: ΔH -37.7 kJ/mol
  broken: C-C in CC(=O)N(C)CC1CC1 359.3, H-H in [H][H] 435.4
  formed: C-H in CN(C=O)CC1CC1 394.4, C-H in C 438.0

CSN1CCOC(C2CC2)C1 + C -> CC1CC1 + CSN1CCOCC1: ΔH 30.8 kJ/mol
  broken: C-C in CSN1CCOC(C2CC2)C1 412.7, C-H in C 438.0
  formed: C-C in CC1CC1 412.3, C-H in CSN1CCOCC1 407.6

C#CCOC(=O)c1cccc(C(N)=O)c1 + O -> NC(=O)O + C#CCOC(=O)c1ccccc1: ΔH -11.4 kJ/mol
  broken: C-C in C#CCOC(=O)c1cccc(C(N)=O)c1 422.1, O-H in O 496.4
  formed: C-O in NC(=O)O 457.1, C-H in C#CCOC(=O)c1ccccc1 472.8

N#Cc1ccc(C2CC2Cc2ccccc2)cc1 + Cl -> N#Cc1ccc(C2CC2Cc2ccccc2)cc1Cl + [H][H]: ΔH 70.3 kJ/mol
  broken: C-H in N#Cc1ccc(C2CC2Cc2ccccc2)cc1 478.1, Cl-H in Cl 431.1
  formed: C-Cl in N#Cc1ccc(C2CC2Cc2ccccc2)cc1Cl 403.5, H-H in [H][H] 435.4

C=Cc1ccc2ccc(C(N)=O)nc2c1 + OO -> O + C=C(O)c1ccc2ccc(C(N)=O)nc2c1: ΔH -283.9 kJ/mol
  broken: H-C in C=Cc1ccc2ccc(C(N)=O)nc2c1 429.6, O-O in OO 209.5
  formed: H-O in O 496.4, C-O in C=C(O)c1ccc2ccc(C(N)=O)nc2c1 426.6

C=CCOCSC + [H][H] -> CSCO + C=CC: ΔH -75.2 kJ/mol
  broken: O-C in C=CCOCSC 292.5, H-H in [H][H] 435.4
  formed: O-H in CSCO 437.5, C-H in C=CC 365.6